## Computed tautomeric equilibria (gas phase, 298.15 K, ±1.7 kJ/mol)

tautomer A: tautomer B; ΔH (A to B) (kJ/mol); ΔG (A to B) (kJ/mol)
COC(=N)CC=O: COC(=N)C=CO; 3.6; 7.1
COC(=N)CC=O: COC(N)=CC=O; -20.7; -18.4
Cc1c[nH]c(S)n1: Cc1c[nH]c(=S)[nH]1; -27.3; -22.5
Cc1c[nH]c(S)n1: Cc1cnc(S)[nH]1; 2.6; 2.6
CCCOC(=O)C(O)F: CCCOC(O)C(=O)F; 31.8; 29.8
CCCOC(=O)C(O)F: CCCOC(O)=C(O)F; 145.0; 141.9
CC(C)C=C(O)Cc1cccs1: CC(C)CC(=O)Cc1cccs1; -43.9; -43.5
CC(C)C=C(O)Cc1cccs1: CC(C)CC(O)=Cc1cccs1; -19.3; -18.5
Cc1cc(O)on1: Cc1cc(=O)o[nH]1; -0.6; -0.7
Cc1cc(O)on1: CC1=NOC(=O)C1; -23.3; -23.1
O=C(Nc1cnsn1)c1ccccn1: O=C(N=c1cns[nH]1)c1ccccn1; 97.4; 98.4
O=C(Nc1cnsn1)c1ccccn1: OC(=Nc1cnsn1)c1ccccn1; 53.0; 54.0
COC(=O)C(=O)CC(=O)c1ccco1: COC(=O)C(=O)C=C(O)c1ccco1; -16.0; -12.2
COC(=O)C(=O)CC(=O)c1ccco1: COC(=O)C(O)=CC(=O)c1ccco1; -19.6; -15.8
CN(CCc1ccccc1)C(=O)CBr: CN(CCc1ccccc1)C(O)=CBr; 94.2; 94.8